Conformers (calculated, isolated molecules, atoms numbered as in the SMILES, hydrogens last, ±0.4 kJ/mol)

CS(=O)(=O)[C@H]1C(=O)N[C@@H]1c1cccs1:

conformer: shape, energy above the lowest (kJ/mol)
- 1: C1-S2-C5-C6 66°; N8-C9-C10-C11 -18°, 0.00
- 2: C1-S2-C5-C6 -27°; N8-C9-C10-C11 153°, 9.05
- 3: C1-S2-C5-C6 -27°; N8-C9-C10-C11 -17°, 11.79
- 4: C1-S2-C5-C6 -170°; N8-C9-C10-C11 145°, 13.47

CC(=O)NC1=C[C@H](C(F)F)C1:

- 1: C1-C2-N4-C5 179°; C2-N4-C5-C6 1°; C6-C7-C8-F9 -170°, 0.00
- 2: C1-C2-N4-C5 0°; C2-N4-C5-C6 0°; C6-C7-C8-F9 -172°, 2.96
- 3: C1-C2-N4-C5 -177°; C2-N4-C5-C6 -2°; C6-C7-C8-F9 -50°, 4.74
- 4: C1-C2-N4-C5 1°; C2-N4-C5-C6 0°; C6-C7-C8-F9 -52°, 5.57
- 5: C1-C2-N4-C5 1°; C2-N4-C5-C6 172°; C6-C7-C8-F9 -53°, 9.97

c1cc(N[C@]23CN[C@@H]2CCCO3)c2cocc2c1:

- 1: C2-C3-N4-C5 -21°; C3-N4-C5-C6 -70°; N4 on C5 axial; C6 on C5 equatorial; N7 on C8 equatorial, 0.00
- 2: C2-C3-N4-C5 137°; C3-N4-C5-C6 -50°; N4 on C5 axial; C6 on C5 equatorial; N7 on C8 equatorial, 5.54
- 3: C2-C3-N4-C5 -19°; C3-N4-C5-C6 -70°, 12.29

Cc1ccc([C@H](CC=O)CCCO)cc1:

- 1: C4-C5-C6-C7 62°; C5-C6-C7-C8 162°; C6-C7-C8-O9 -7°; C5-C6-C10-C11 -65°; C6-C10-C11-C12 179°, 0.00
- 2: C4-C5-C6-C7 -118°; C5-C6-C7-C8 161°; C6-C7-C8-O9 -8°; C5-C6-C10-C11 -63°; C6-C10-C11-C12 176°, 1.28
- 3: C4-C5-C6-C7 66°; C5-C6-C7-C8 59°; C6-C7-C8-O9 -134°; C5-C6-C10-C11 -55°; C6-C10-C11-C12 -67°, 2.43
- 4: C4-C5-C6-C7 -115°; C5-C6-C7-C8 161°; C6-C7-C8-O9 -10°; C5-C6-C10-C11 -58°; C6-C10-C11-C12 -67°, 2.63
- 5: C4-C5-C6-C7 -120°; C5-C6-C7-C8 170°; C6-C7-C8-O9 119°; C5-C6-C10-C11 -61°; C6-C10-C11-C12 180°, 3.21

NC(=O)[C@@H]1C[C@H](N)C1:

- 1: H9-N1-C2-O3 2°; N1-C2-C4-C5 -131°; C5-C6-N7-H15 74°, 0.00
- 2: H9-N1-C2-O3 1°; N1-C2-C4-C5 -142°; C5-C6-N7-H15 74°; hydrogen bond N7-H···O3 2.24 Å, 3.69
- 3: H9-N1-C2-O3 -7°; N1-C2-C4-C5 -115°; C5-C6-N7-H15 76°, 7.62
- 4: H9-N1-C2-O3 -178°; N1-C2-C4-C5 52°; C5-C6-N7-H15 -172°, 10.85

NC(=O)[C@@H]1C[C@@H](N)C1:

- 1: H9-N1-C2-O3 178°; N1-C2-C4-C5 -151°; C5-C6-N7-H15 -78°, 0.00
- 2: H9-N1-C2-O3 178°; N1-C2-C4-C5 -130°; C5-C6-N7-H15 169°, 0.49
- 3: H9-N1-C2-O3 0°; N1-C2-C4-C5 -134°; C5-C6-N7-H15 48°, 6.89
- 4: H9-N1-C2-O3 -177°; N1-C2-C4-C5 52°; C5-C6-N7-H15 -73°, 12.47